Heats of reaction, calculated (isolated molecules, 298.15 K, ±0.03 eV)

reaction                                                                       type                                          reaction enthalpy (eV)  Gibbs energy of reaction (eV)
C=Cc1ccc2nc(SC)[nH]c2c1 + ClCl → C=Cc1cc2[nH]c(SC)nc2cc1Cl + Cl                chlorination of the aromatic ring             -1.220                  -1.192
C=Cc1ccc2nc(SC)[nH]c2c1 + C → C=C + CSc1nc2ccc(C)cc2[nH]1                      exchange of groups with methane               0.316                   0.250
C=Cc1ccc2nc(SC)[nH]c2c1 + O → CSc1nc2ccc(CCO)cc2[nH]1                          addition of water to the C=C bond             -0.329                  0.164
C=Cc1ccc2nc(SC)[nH]c2c1 + [H][H] → CCc1ccc2nc(SC)[nH]c2c1                      hydrogenation of the C=C bond                 -1.208                  -0.838
C=Cc1ccc2nc([N+](=O)[O-])[nH]c2c1 + Br → O=[N+]([O-])c1nc2ccc(CCBr)cc2[nH]1    addition of hydrogen bromide to the C=C bond  -0.642                  -0.157
C=Cc1ccc2nc([N+](=O)[O-])[nH]c2c1 + C → C=C + Cc1ccc2nc([N+](=O)[O-])[nH]c2c1  exchange of groups with methane               0.293                   0.233
C=Cc1ccc2nc([N+](=O)[O-])[nH]c2c1 + O → O=[N+]([O-])c1nc2ccc(CCO)cc2[nH]1      addition of water to the C=C bond             -0.318                  0.172
C=Cc1ccc2nc([N+](=O)[O-])[nH]c2c1 + O → CC(O)c1ccc2nc([N+](=O)[O-])[nH]c2c1    addition of water to the C=C bond             -0.432                  0.056